Tautomers (computed, isolated molecules, 298.15 K, from a machine-learned potential, ±0.02 eV)

{"tautomer_a": "CCC=C(O)c1cccc(Cl)c1", "tautomer_b": "CCCC(=O)c1cccc(Cl)c1", "delta_h_a_to_b_ev": -0.477, "delta_g_a_to_b_ev": -0.474, "b_at_equilibrium": ">99"}
{"tautomer_a": "Fc1cc(Cc2ccccc2)[nH]n1", "tautomer_b": "Fc1cc(Cc2ccccc2)n[nH]1", "delta_h_a_to_b_ev": 0.158, "delta_g_a_to_b_ev": 0.152, "b_at_equilibrium": "<1"}